# Computed reaction energies (isolated molecules, 298.15 K, machine-learned potential, ±2 kJ/mol)

reaction	type	ΔH (kJ/mol)	Gibbs energy of reaction (kJ/mol)
N#CCC1CC1=O + C (methane) -> CC#N (acetonitrile) + CC1CC1=O	exchange of groups with methane	-0.7	-4.9
N#CCC1CC1=O + ClCl (chlorine) -> N#CCC1(Cl)CC1=O + Cl (hydrogen chloride)	chlorination of a saturated carbon	-106.8	-103.9
N#CCC1CC1=O + ClCl (chlorine) -> N#CC(Cl)C1CC1=O + Cl (hydrogen chloride)	chlorination of a saturated carbon	-96.1	-93.3
N#CCC1CC1=O + O (water) -> N#CCC1CC1(O)O	hydration of the carbonyl group	-79.8	-29.5
NC(=O)C1CC1=O + [H][H] (hydrogen) -> NC(=O)C1CC1O	hydrogenation of the C=O bond	-136.7	-97.7
NC(=O)C1CC1=O + NO (hydroxylamine) -> NC(=O)C1CC1=NO + O (water)	oxime formation	-48.2	-41.1
NC(=O)C1CC1=O + O (water) -> N (ammonia) + O=C(O)C1CC1=O	hydrolysis of the C(=O)-N bond	6.9	7.9
NC(=O)C1CC1=O + O (water) -> NC(=O)C1CC1(O)O	hydration of the carbonyl group	-83.3	-32.6
NC1CC1=O + [H][H] (hydrogen) -> NC1CC1O	hydrogenation of the C=O bond	-132.9	-93.5
NC1CC1=O + C#N (hydrogen cyanide) -> N#CC1(O)CC1N	addition of hydrogen cyanide to the carbonyl group	-123.3	-74.2
NC1CC1=O + ClCl (chlorine) -> NC1C(=O)C1Cl + Cl (hydrogen chloride)	chlorination of a saturated carbon	-103.5	-102.7
NC1CC1=O + ClCl (chlorine) -> NC1(Cl)CC1=O + Cl (hydrogen chloride)	chlorination of a saturated carbon	-130.6	-128.0
NCC1CC1=O + CN (methylamine) -> CN=C1CC1CN + O (water)	imine formation with methylamine	-23.8	-19.5
NCC1CC1=O + CO (methanol) -> COC1(O)CC1CN	addition of methanol to the carbonyl group	-99.1	-42.1
NCC1CC1=O + ClCl (chlorine) -> NCC1(Cl)CC1=O + Cl (hydrogen chloride)	chlorination of a saturated carbon	-117.9	-116.1
NCC1CC1=O + O (water) -> NCC1CC1(O)O	hydration of the carbonyl group	-78.5	-27.3
O=C(O)CC1CC1=O + CN (methylamine) -> CNC(=O)CC1CC1=O + O (water)	condensation of the acid with methylamine	-27.4	-25.8
O=C(O)CC1CC1=O + [H][H] (hydrogen) -> O=C(O)CC1CC1O	hydrogenation of the C=O bond	-133.1	-91.1
O=C(O)CC1CC1=O + ClCl (chlorine) -> O=C(O)CC1(Cl)CC1=O + Cl (hydrogen chloride)	chlorination of a saturated carbon	-109.1	-104.6
O=C(O)CC1CC1=O + CO (methanol) -> COC(=O)CC1CC1=O + O (water)	esterification with methanol	-21.1	-15.9
O=C1CC1B(O)O + ClCl (chlorine) -> O=C1C(Cl)C1B(O)O + Cl (hydrogen chloride)	chlorination of a saturated carbon	-105.0	-103.6
O=C1CC1B(O)O + [H][H] (hydrogen) -> OB(O)C1CC1O	hydrogenation of the C=O bond	-126.2	-86.2
O=C1CC1B(O)O + ClCl (chlorine) -> O=C1CC1(Cl)B(O)O + Cl (hydrogen chloride)	chlorination of a saturated carbon	-114.2	-111.7
O=C1CC1B(O)O + C#N (hydrogen cyanide) -> N#CC1(O)CC1B(O)O	addition of hydrogen cyanide to the carbonyl group	-110.7	-61.6
O=C1CC1Br + Cl (hydrogen chloride) -> O=C1CC1Cl + Br (hydrogen bromide)	exchange of bromine for chlorine	10.0	10.0
O=C1CC1Br + [H][H] (hydrogen) -> OC1CC1Br	hydrogenation of the C=O bond	-132.1	-94.3
O=C1CC1Br + ClCl (chlorine) -> O=C1C(Cl)C1Br + Cl (hydrogen chloride)	chlorination of a saturated carbon	-99.9	-99.3
O=C1CC1Br + CO (methanol) -> COC1(O)CC1Br	addition of methanol to the carbonyl group	-98.5	-44.2
O=C1CC1C(F)(F)F + [H][H] (hydrogen) -> OC1CC1C(F)(F)F	hydrogenation of the C=O bond	-134.8	-97.3
O=C1CC1C(F)(F)F + C#N (hydrogen cyanide) -> N#CC1(O)CC1C(F)(F)F	addition of hydrogen cyanide to the carbonyl group	-105.9	-58.0
O=C1CC1C(F)(F)F + CN (methylamine) -> CN=C1CC1C(F)(F)F + O (water)	imine formation with methylamine	-29.9	-24.2
O=C1CC1C(F)(F)F + NO (hydroxylamine) -> ON=C1CC1C(F)(F)F + O (water)	oxime formation	-53.0	-47.1